**Isomers, computed (isolated molecules, 298.15 K)**

**C6H8O4 (±0.5 kcal/mol)**

isomer,ΔH relative to the lowest isomer listed (kcal/mol)
O=C(C=C(O)O)C[C@@H]1CO1,35.9
CC(=O)OC(=O)C[C@@H]1CO1,30.7
O=CCC(=O)/C=C(\O)CO,28.1
CO/C(O)=C/C(=O)CC=O,26.9
C=CCC(=O)OC(=O)CO,23.1
C=COC(=O)CC(=O)OC,20.7
COC(=O)CC(=O)CC=O,19.6
C=COC(=O)COC(C)=O,17.9
CC(=O)OCC(=O)CC=O,17.7
CC(=O)OCC(=O)/C=C\O,13.6
CC(=O)CC(=O)OC(C)=O,1.6
CC(=O)/C=C(\O)CC(=O)O,0.0

**C11H11NO2 (±0.2 kcal/mol)**

isomer,ΔH relative to the lowest isomer listed (kcal/mol)
O=C(/C=N\O)C1Cc2ccccc2C1,4.1
O=C(/C=N/O)C1Cc2ccccc2C1,0.0

**C10H7ClN2 (±0.6 kcal/mol)**

isomer,ΔH relative to the lowest isomer listed (kcal/mol)
N#Cc1ccc(/N=C/C=C/Cl)cc1,21.5
N#Cc1ccc(C[C@@H](Cl)C#N)cc1,7.5
N#CC[C@@H](Cl)c1ccc(C#N)cc1,4.1
Clc1ncccc1-c1ccncc1,0.0